**Enthalpies of isomers (calculated, gas phase, 298.15 K, from a machine-learned potential, ±0.9 kJ/mol)**

**C9H14O3**

isomer	relative enthalpy (kJ/mol)
C=C(C)COC(=O)/C=C/COC	0
C=C(C)COC(=O)/C=C\COC	4

**C12H16FN**

isomer	relative enthalpy (kJ/mol)
CN(C)[C@H]1CC[C@@H]1c1ccc(F)cc1	0
CN(C)[C@H]1CC[C@H]1c1ccc(F)cc1	12

**C9H18N2**

isomer	relative enthalpy (kJ/mol)
NNC1C[C@H]2CCCC[C@@H]2C1	0
NN[C@@H]1C[C@@H]2CCCC[C@@H]2C1	3
NN[C@H]1C[C@@H]2CCCC[C@@H]2C1	3

**C4H8BrN**

isomer	relative enthalpy (kJ/mol)
CC/C=N/CBr	0
CC/C=N\CBr	12